Molecules in contact (calculated, gas phase, best geometry found, against the relaxed molecules far apart, from a machine-learned potential, ±0.1 kcal/mol):

| pair | energy gained on contact (kcal/mol) | closest contact |
| --- | --- | --- |
| CC[C@@H](C)CO with methylamine, CN | 7.3 | H···N 1.92 Å |
| OC(O)CCl with OC=O | 12.1 | O···H 1.73 Å |
| CSC=C=CO with pyridine, c1ccncc1 | 11.7 | H···N 1.81 Å |
| C=C(C)Cl with fluoromethane, CF | 2.5 | H···F 2.58 Å |